Calculated positions (Å), relaxed molecules. Atoms in the order of the SMILES, hydrogens last

{"atoms": ["C", "C", "O", "C", "C", "O", "C", "C", "C", "O", "H", "H", "H", "H", "H", "H", "H", "H", "H", "H"],
 "positions": [[-1.738, 2.581, -1.331], [-1.5, 1.338, -1.748], [-0.77, 0.373, -1.128], [-0.198, 0.737, 0.11], [-1.29, 0.903, 1.16], [-1.17, 1.602, 2.132], [0.713, -0.355, 0.581], [0.855, -1.527, -0.031], [1.761, -2.619, 0.452], [2.531, -2.279, 1.584], [-1.366, 2.992, -0.406], [-2.342, 3.217, -1.958], [-1.895, 0.961, -2.68], [0.348, 1.681, 0.024], [-2.188, 0.286, 0.98], [1.236, -0.148, 1.507], [0.306, -1.725, -0.944], [1.162, -3.482, 0.745], [2.399, -2.946, -0.375], [3.149, -1.59, 1.328]]}

Bonds of each atom but hydrogen, with their lengths:
C1: C2 1.333, H11 1.078, H12 1.078
C2: C1 1.333, O3 1.360, H13 1.080
O3: C2 1.360, C4 1.411
C4: O3 1.411, C5 1.524, C7 1.498, H14 1.094
C5: C4 1.524, O6 1.203, H15 1.104
O6: C5 1.203
C7: C4 1.498, C8 1.330, H16 1.083
C8: C7 1.330, C9 1.499, H17 1.084
C9: C8 1.499, O10 1.411, H18 1.091, H19 1.094
O10: C9 1.411, H20 0.960

Double bonds: C1=C2, C5=O6, C7=C8

SMILES: C=CO[C@@H](C=O)/C=C/CO

---

{"atoms": ["O", "C", "O", "C", "C", "C", "O", "N", "C", "C", "C", "C", "C", "Cl", "C", "C", "H", "H", "H", "H", "H", "H", "H", "H", "H", "H"],
 "positions": [[2.173, -0.405, 1.225], [1.926, -1.01, 2.237], [2.634, -0.852, 3.367], [0.855, -2.053, 2.39], [-0.233, -1.914, 1.344], [-1.015, -0.632, 1.533], [-0.746, 0.182, 2.389], [-2.154, -0.537, 0.741], [-2.272, 0.046, -0.382], [-1.275, 0.753, -1.202], [-1.705, 1.223, -2.446], [-0.836, 1.874, -3.307], [0.484, 2.055, -2.913], [1.581, 2.859, -3.978], [0.935, 1.605, -1.678], [0.056, 0.958, -0.823], [3.306, -0.186, 3.176], [0.448, -1.984, 3.396], [1.344, -3.025, 2.302], [-0.928, -2.751, 1.391], [0.19, -1.905, 0.337], [-3.265, 0.01, -0.829], [-2.734, 1.069, -2.744], [-1.166, 2.235, -4.269], [1.964, 1.756, -1.388], [0.434, 0.627, 0.131]]}

Bonds of each atom but hydrogen, with their lengths:
O1: C2 1.205
C2: O1 1.205, O3 1.343, C4 1.503
O3: C2 1.343, H17 0.965
C4: C2 1.503, C5 1.516, H18 1.087, H19 1.092
C5: C4 1.516, C6 1.514, H20 1.089, H21 1.092
C6: C5 1.514, O7 1.211, N8 1.391
O7: C6 1.211
N8: C6 1.391, C9 1.271
C9: N8 1.271, C10 1.472, H22 1.090
C10: C9 1.472, C11 1.398, C16 1.399
C11: C10 1.398, C12 1.386, H23 1.082
C12: C11 1.386, C13 1.389, H24 1.079
C13: C12 1.389, Cl14 1.727, C15 1.390
Cl14: C13 1.727
C15: C13 1.390, C16 1.386, H25 1.080
C16: C10 1.399, C15 1.386, H26 1.078

Double bonds: O1=C2, C6=O7, N8=C9
Aromatic bonds: C10:C11, C10:C16, C11:C12, C12:C13, C13:C15, C15:C16

SMILES: O=C(O)CCC(=O)/N=C\c1ccc(Cl)cc1